## Conformers, computed (gas phase, atoms numbered as in the SMILES, hydrogens last, machine-learned potential, ±0.4 kJ/mol)

### C=C/C=C(\C(=O)CC#N)c1ccc(OC)cc1

| conformer | shape | relative energy (kJ/mol) |
| --- | --- | --- |
| 1 | C1-C2-C3-C4 -179°; C3-C4-C5-O6 -41°; C4-C5-C7-C8 -46°; C3-C4-C10-C11 -46°; C12-C13-O14-C15 0° | 0.0 |
| 2 | C1-C2-C3-C4 180°; C3-C4-C5-O6 -35°; C4-C5-C7-C8 111°; C3-C4-C10-C11 -43°; C12-C13-O14-C15 -180° | 2.9 |
| 3 | C1-C2-C3-C4 180°; C3-C4-C5-O6 -37°; C4-C5-C7-C8 -171°; C3-C4-C10-C11 -47°; C12-C13-O14-C15 180° | 4.2 |
| 4 | C1-C2-C3-C4 -180°; C3-C4-C5-O6 -44°; C4-C5-C7-C8 -116°; C3-C4-C10-C11 -37°; C12-C13-O14-C15 -179° | 7.2 |

### CO[C@H]1C[C@H](SC)CO1

| conformer | shape | relative energy (kJ/mol) |
| --- | --- | --- |
| 1 | C1-O2-C3-C4 -178°; C4-C5-S6-C7 71° | 0.0 |
| 2 | C1-O2-C3-C4 -180°; C4-C5-S6-C7 -63° | 0.5 |
| 3 | C1-O2-C3-C4 -178°; C4-C5-S6-C7 174° | 0.5 |
| 4 | C1-O2-C3-C4 -180°; C4-C5-S6-C7 178° | 0.5 |
| 5 | C1-O2-C3-C4 -179°; C4-C5-S6-C7 -54° | 1.5 |

### CO[C@H]1C[C@@H](SC)CO1

| conformer | shape | relative energy (kJ/mol) |
| --- | --- | --- |
| 1 | C1-O2-C3-C4 -180°; C4-C5-S6-C7 56° | 0.0 |
| 2 | C1-O2-C3-C4 177°; C4-C5-S6-C7 -174° | 1.0 |
| 3 | C1-O2-C3-C4 179°; C4-C5-S6-C7 -68° | 3.0 |
| 4 | C1-O2-C3-C4 -70°; C4-C5-S6-C7 -177° | 14.3 |
| 5 | C1-O2-C3-C4 -62°; C4-C5-S6-C7 -173° | 18.5 |

### CSc1cccnc1N

| conformer | shape | relative energy (kJ/mol) |
| --- | --- | --- |
| 1 | C1-S2-C3-C4 -107°; N7-C8-N9-H16 -155° | 0.0 |
| 2 | C1-S2-C3-C4 -14°; N7-C8-N9-H16 16° | 5.7 |

### CC(=O)N1C[C@H](S(=O)(=O)C2CCCC2)CO[C@H]1C

| conformer | shape | relative energy (kJ/mol) |
| --- | --- | --- |
| 1 | C1-C2-N4-C5 -177°; C5-C6-S7-O8 72°; C6-S7-C10-C11 170° | 0.0 |
| 2 | C1-C2-N4-C5 -7°; C5-C6-S7-O8 41°; C6-S7-C10-C11 158° | 3.5 |
| 3 | C1-C2-N4-C5 -2°; C5-C6-S7-O8 57°; C6-S7-C10-C11 -159° | 3.5 |
| 4 | C1-C2-N4-C5 -172°; C5-C6-S7-O8 -48°; C6-S7-C10-C11 -179° | 3.9 |
| 5 | C1-C2-N4-C5 -173°; C5-C6-S7-O8 -32°; C6-S7-C10-C11 -64° | 5.8 |

### C#CCN(COCC)c1ccc2c(c1)CCC2

| conformer | shape | relative energy (kJ/mol) |
| --- | --- | --- |
| 1 | C2-C3-N4-C5 -78°; C3-N4-C5-O6 -121°; N4-C5-O6-C7 64°; C5-O6-C7-C8 180°; C3-N4-C9-C10 0° | 0.0 |
| 2 | C2-C3-N4-C5 -72°; C3-N4-C5-O6 -77°; N4-C5-O6-C7 -70°; C5-O6-C7-C8 177°; C3-N4-C9-C10 169° | 0.1 |
| 3 | C2-C3-N4-C5 -71°; C3-N4-C5-O6 -75°; N4-C5-O6-C7 -69°; C5-O6-C7-C8 -81°; C3-N4-C9-C10 168° | 3.4 |
| 4 | C2-C3-N4-C5 78°; C3-N4-C5-O6 122°; N4-C5-O6-C7 -61°; C5-O6-C7-C8 -74°; C3-N4-C9-C10 -179° | 4.8 |
| 5 | C2-C3-N4-C5 -78°; C3-N4-C5-O6 -122°; N4-C5-O6-C7 61°; C5-O6-C7-C8 75°; C3-N4-C9-C10 0° | 4.9 |